Enthalpies of isomers (computed, gas phase, 298.15 K, ±1 kJ/mol)

**C12H19NO3S**

isomer	enthalpy above the lowest of these (kJ/mol)
C#CC[C@@](C)(CSC/C=N/O)[C@@H]1CCOCO1	0
C#CC[C@@](C)(CSC/C=N\O)[C@@H]1CCOCO1	3
C#CC[C@@](C)(CSC/C=N/O)[C@H]1CCOCO1	3
C#CC[C@@](C)(CSC/C=N\O)[C@H]1CCOCO1	13

**C9H15ClO**

isomer	enthalpy above the lowest of these (kJ/mol)
C=C[C@@H](COC)C[C@@H](Cl)C=C	0
C=C[C@@H](COC)C[C@H](Cl)C=C	2